Calculated conformers (isolated molecules, atoms numbered as in the SMILES, hydrogens last, ±0.4 kJ/mol)

C1CC[C@H]2C[C@@H]3NCCC[C@H]3[C@H]2CC1:

conformer	shape	energy above the lowest (kJ/mol)
1	C5 on C6 equatorial; C12 on C11 equatorial	0.00
2	differs in other angles	29.44
3	differs in other angles	32.84

N#CCNc1cccc(C2CC2)c1:

conformer	shape	energy above the lowest (kJ/mol)
1	C2-C3-N4-C5 59°; C3-N4-C5-C6 -164°; C8-C9-C10-C11 -146°	0.00
2	C2-C3-N4-C5 61°; C3-N4-C5-C6 20°; C8-C9-C10-C11 -143°	1.70
3	C2-C3-N4-C5 -59°; C3-N4-C5-C6 163°; C8-C9-C10-C11 -55°	3.94
4	C2-C3-N4-C5 172°; C3-N4-C5-C6 20°; C8-C9-C10-C11 -35°	4.47
5	C2-C3-N4-C5 -84°; C3-N4-C5-C6 21°; C8-C9-C10-C11 35°	5.19

CC(=O)Nc1c(Oc2ccc(P(C)C)cc2)cnc2[nH]ncc12:

conformer	shape	energy above the lowest (kJ/mol)
1	C1-C2-N4-C5 -174°; C2-N4-C5-C6 152°; C5-C6-O7-C8 -83°; C6-O7-C8-C9 -1°; C10-C11-P12-C13 -52°	0.00
2	C1-C2-N4-C5 -171°; C2-N4-C5-C6 154°; C5-C6-O7-C8 -87°; C6-O7-C8-C9 2°; C10-C11-P12-C13 -128°	0.27
3	C1-C2-N4-C5 -173°; C2-N4-C5-C6 154°; C5-C6-O7-C8 -87°; C6-O7-C8-C9 -1°; C10-C11-P12-C13 50°	0.38
4	C1-C2-N4-C5 173°; C2-N4-C5-C6 -152°; C5-C6-O7-C8 83°; C6-O7-C8-C9 -177°; C10-C11-P12-C13 -74°	1.00
5	C1-C2-N4-C5 -168°; C2-N4-C5-C6 144°; C5-C6-O7-C8 -76°; C6-O7-C8-C9 -5°; C10-C11-P12-C13 4°	1.63

N[C@](O)(S)Cc1ccc([N+](=O)[O-])cc1:

conformer	shape	energy above the lowest (kJ/mol)
1	H15-N1-C2-O3 -59°; N1-C2-O3-H17 -62°; N1-C2-S4-H18 167°; N1-C2-C5-C6 -58°; C2-C5-C6-C7 -81°	0.00
2	H15-N1-C2-O3 -180°; N1-C2-O3-H17 -58°; N1-C2-S4-H18 -172°; N1-C2-C5-C6 176°; C2-C5-C6-C7 -107°	2.53
3	H15-N1-C2-O3 -69°; N1-C2-O3-H17 -41°; N1-C2-S4-H18 50°; N1-C2-C5-C6 -54°; C2-C5-C6-C7 -79°	3.47
4	H15-N1-C2-O3 178°; N1-C2-O3-H17 -54°; N1-C2-S4-H18 36°; N1-C2-C5-C6 174°; C2-C5-C6-C7 -104°	4.88
5	H15-N1-C2-O3 -61°; N1-C2-O3-H17 -52°; N1-C2-S4-H18 41°; N1-C2-C5-C6 54°; C2-C5-C6-C7 -88°	6.69